## Bond dissociation enthalpy by substituent (calculated, isolated molecules, 298.15 K, machine-learned potential, ±2 kJ/mol)

{"substituent": "isopropyl", "molecule": "CC(C)CCCCCl", "product": "CC(C)C[CH]CCCl + [H]", "bond_dissociation_enthalpy_kj_per_mol": 413}
{"substituent": "H", "molecule": "CCCCCl", "product": "C[CH]CCCl + [H]", "bond_dissociation_enthalpy_kj_per_mol": 414}
{"substituent": "chloromethyl", "molecule": "ClCCCCCCl", "product": "ClCC[CH]CCCl + [H]", "bond_dissociation_enthalpy_kj_per_mol": 415}
{"substituent": "carbamoyl", "molecule": "NC(=O)CCCCCl", "product": "NC(=O)C[CH]CCCl + [H]", "bond_dissociation_enthalpy_kj_per_mol": 415}
{"substituent": "methoxymethyl", "molecule": "COCCCCCCl", "product": "COCC[CH]CCCl + [H]", "bond_dissociation_enthalpy_kj_per_mol": 416}
{"substituent": "4-chlorophenyl", "molecule": "ClCCCCc1ccc(Cl)cc1", "product": "ClCC[CH]Cc1ccc(Cl)cc1 + [H]", "bond_dissociation_enthalpy_kj_per_mol": 416}
{"substituent": "difluoromethyl", "molecule": "FC(F)CCCCCl", "product": "FC(F)C[CH]CCCl + [H]", "bond_dissociation_enthalpy_kj_per_mol": 417}
{"substituent": "phenoxy", "molecule": "ClCCCCOc1ccccc1", "product": "ClCC[CH]COc1ccccc1 + [H]", "bond_dissociation_enthalpy_kj_per_mol": 423}

{"substituent": "carbamoyl", "molecule": "CN(C)c1cccc(C(N)=O)c1", "product": "CN(C)c1cc[c]c(C(N)=O)c1 + [H]", "bond_dissociation_enthalpy_kj_per_mol": 468}
{"substituent": "methylthio", "molecule": "CSc1cccc(N(C)C)c1", "product": "CSc1[c]ccc(N(C)C)c1 + [H]", "bond_dissociation_enthalpy_kj_per_mol": 470}
{"substituent": "methyl", "molecule": "Cc1cccc(N(C)C)c1", "product": "Cc1[c]ccc(N(C)C)c1 + [H]", "bond_dissociation_enthalpy_kj_per_mol": 475}
{"substituent": "phenyl", "molecule": "CN(C)c1cccc(-c2ccccc2)c1", "product": "CN(C)c1cc[c]c(-c2ccccc2)c1 + [H]", "bond_dissociation_enthalpy_kj_per_mol": 475}
{"substituent": "acetamido", "molecule": "CC(=O)Nc1cccc(N(C)C)c1", "product": "CC(=O)Nc1[c]ccc(N(C)C)c1 + [H]", "bond_dissociation_enthalpy_kj_per_mol": 478}
{"substituent": "hydroxy", "molecule": "CN(C)c1cccc(O)c1", "product": "CN(C)c1cc[c]c(O)c1 + [H]", "bond_dissociation_enthalpy_kj_per_mol": 479}
{"substituent": "formyl", "molecule": "CN(C)c1cccc(C=O)c1", "product": "CN(C)c1cc[c]c(C=O)c1 + [H]", "bond_dissociation_enthalpy_kj_per_mol": 479}
{"substituent": "ethynyl", "molecule": "C#Cc1cccc(N(C)C)c1", "product": "C#Cc1[c]ccc(N(C)C)c1 + [H]", "bond_dissociation_enthalpy_kj_per_mol": 481}